## Calculated bonds broken and formed (gas phase, 298.15 K, bond dissociation enthalpies in kcal/mol, ±0.5 kcal/mol)

O=C1C=CC(=O)C(Br)=C1 + hydrogen chloride (Cl) → O=C1C=CC(=O)C(Cl)=C1 + hydrogen bromide (Br); broken C-Br in O=C1C=CC(=O)C(Br)=C1 80.6, Cl-H in hydrogen chloride (Cl) 103.0; formed C-Cl in O=C1C=CC(=O)C(Cl)=C1 95.3, Br-H in hydrogen bromide (Br) 87.2; ΔH 183.6 - 182.5 = 1.1 kcal/mol

O=C1C=CC(=O)C(C2CC2)=C1 + hydrogen chloride (Cl) → O=C1C=CC(=O)C(C2(Cl)CC2)=C1 + hydrogen ([H][H]); broken C-H in O=C1C=CC(=O)C(C2CC2)=C1 93.6, Cl-H in hydrogen chloride (Cl) 103.0; formed C-Cl in O=C1C=CC(=O)C(C2(Cl)CC2)=C1 74.0, H-H in hydrogen ([H][H]) 104.1; ΔH 196.6 - 178.1 = 18.5 kcal/mol